Conformers, computed (isolated molecules, atoms numbered as in the SMILES, hydrogens last, from a machine-learned potential, ±0.004 eV):

N[C@H]1C[C@H](C(F)(F)F)C[C@H]1C(F)F:

| conformer | shape | energy above the lowest (eV) |
| --- | --- | --- |
| 1 | H14-N1-C2-C3 171°; C3-C4-C5-F6 179°; C9-C10-C11-F12 175° | 0.000 |
| 2 | H14-N1-C2-C3 68°; C3-C4-C5-F6 58°; C9-C10-C11-F12 57° | 0.048 |
| 3 | H14-N1-C2-C3 79°; C3-C4-C5-F6 -176°; C9-C10-C11-F12 56° | 0.060 |
| 4 | H14-N1-C2-C3 -64°; C3-C4-C5-F6 178°; C9-C10-C11-F12 177° | 0.098 |
| 5 | H14-N1-C2-C3 -176°; C3-C4-C5-F6 -63°; C9-C10-C11-F12 53° | 0.131 |

N[C@H]1C[C@H](C(F)(F)F)C[C@@H]1C(F)F:

| conformer | shape | energy above the lowest (eV) |
| --- | --- | --- |
| 1 | H14-N1-C2-C3 65°; C3-C4-C5-F6 -178°; C9-C10-C11-F12 176° | 0.000 |
| 2 | H14-N1-C2-C3 65°; C3-C4-C5-F6 179°; C9-C10-C11-F12 64° | 0.003 |
| 3 | H14-N1-C2-C3 66°; C3-C4-C5-F6 -56°; C9-C10-C11-F12 -179° | 0.005 |
| 4 | H14-N1-C2-C3 50°; C3-C4-C5-F6 -177°; C9-C10-C11-F12 58° | 0.040 |
| 5 | H14-N1-C2-C3 -55°; C3-C4-C5-F6 179°; C9-C10-C11-F12 65° | 0.100 |